# Conformers, computed (gas phase, atoms numbered as in the SMILES, hydrogens last, machine-learned potential, ±0.1 kcal/mol)

## CSc1cc2ccc(CCN)cc2cc1F

| conformer | shape | ΔE (kcal/mol) |
| --- | --- | --- |
| 1 | C1-S2-C3-C4 -123°; C7-C8-C9-C10 -79°; C8-C9-C10-N11 -64°; C9-C10-N11-H27 -179° | 0.00 |
| 2 | C1-S2-C3-C4 122°; C7-C8-C9-C10 -75°; C8-C9-C10-N11 -64°; C9-C10-N11-H27 64° | 0.03 |
| 3 | C1-S2-C3-C4 -122°; C7-C8-C9-C10 -76°; C8-C9-C10-N11 -63°; C9-C10-N11-H27 -61° | 0.34 |
| 4 | C1-S2-C3-C4 -121°; C7-C8-C9-C10 -76°; C8-C9-C10-N11 177°; C9-C10-N11-H27 -177° | 0.95 |
| 5 | C1-S2-C3-C4 122°; C7-C8-C9-C10 81°; C8-C9-C10-N11 180°; C9-C10-N11-H27 67° | 1.01 |

## N#CCOc1ccccc1C(F)F

| conformer | shape | ΔE (kcal/mol) |
| --- | --- | --- |
| 1 | C2-C3-O4-C5 75°; C3-O4-C5-C6 -6°; C9-C10-C11-F12 -13° | 0.00 |
| 2 | C2-C3-O4-C5 -72°; C3-O4-C5-C6 3°; C9-C10-C11-F12 -15° | 0.37 |
| 3 | C2-C3-O4-C5 74°; C3-O4-C5-C6 -84°; C9-C10-C11-F12 111° | 0.48 |
| 4 | C2-C3-O4-C5 180°; C3-O4-C5-C6 1°; C9-C10-C11-F12 -100° | 1.02 |
| 5 | C2-C3-O4-C5 175°; C3-O4-C5-C6 -78°; C9-C10-C11-F12 110° | 1.75 |

## CS[C@H](CC=O)CCC#N

| conformer | shape | ΔE (kcal/mol) |
| --- | --- | --- |
| 1 | C1-S2-C3-C4 -116°; S2-C3-C4-C5 70°; C3-C4-C5-O6 11°; S2-C3-C7-C8 -60°; C3-C7-C8-C9 -58° | 0.00 |
| 2 | C1-S2-C3-C4 51°; S2-C3-C4-C5 49°; C3-C4-C5-O6 -130°; S2-C3-C7-C8 -61°; C3-C7-C8-C9 -61° | 0.30 |
| 3 | C1-S2-C3-C4 -164°; S2-C3-C4-C5 174°; C3-C4-C5-O6 -14°; S2-C3-C7-C8 64°; C3-C7-C8-C9 77° | 0.41 |
| 4 | C1-S2-C3-C4 -82°; S2-C3-C4-C5 167°; C3-C4-C5-O6 -3°; S2-C3-C7-C8 -61°; C3-C7-C8-C9 -52° | 0.62 |
| 5 | C1-S2-C3-C4 -76°; S2-C3-C4-C5 165°; C3-C4-C5-O6 -4°; S2-C3-C7-C8 -71°; C3-C7-C8-C9 178° | 0.71 |

## O=C[C@H]1C[C@H](CO[C@@]23CO[C@H]4O[C@H](B(O)O)C[C@]42CCO3)SCN1

| conformer | shape | ΔE (kcal/mol) |
| --- | --- | --- |
| 1 | O1-C2-C3-C4 -108°; C4-C5-C6-O7 166°; C5-C6-O7-C8 174°; C6-O7-C8-C9 176°; O12-C13-B14-O15 -164°; C2 on C3 equatorial; C6 on C5 axial; hydrogen bond O16-H···O12 2.25 Å | 0.00 |
| 2 | O1-C2-C3-C4 -140°; C4-C5-C6-O7 -62°; C5-C6-O7-C8 173°; C6-O7-C8-C9 63°; O12-C13-B14-O15 179°; C2 on C3 equatorial; C6 on C5 axial; hydrogen bond O16-H···O12 2.17 Å | 0.11 |
| 3 | O1-C2-C3-C4 33°; C4-C5-C6-O7 -62°; C5-C6-O7-C8 178°; C6-O7-C8-C9 63°; O12-C13-B14-O15 16°; hydrogen bond O15-H···O12 2.25 Å | 3.72 |
| 4 | O1-C2-C3-C4 91°; C4-C5-C6-O7 43°; C5-C6-O7-C8 80°; C6-O7-C8-C9 61°; O12-C13-B14-O15 -167°; C2 on C3 equatorial; C6 on C5 axial; hydrogen bond O16-H···O12 2.22 Å | 5.96 |
| 5 | O1-C2-C3-C4 100°; C4-C5-C6-O7 58°; C5-C6-O7-C8 -161°; C6-O7-C8-C9 173°; O12-C13-B14-O15 156° | 10.14 |

## O=C[C@H]1C[C@H](CO[C@@]23CO[C@@H]4O[C@@H](B(O)O)C[C@]42CCO3)SCN1

| conformer | shape | ΔE (kcal/mol) |
| --- | --- | --- |
| 1 | O1-C2-C3-C4 -109°; C4-C5-C6-O7 61°; C5-C6-O7-C8 -134°; C6-O7-C8-C9 179°; O12-C13-B14-O15 177°; C2 on C3 equatorial; C6 on C5 axial; hydrogen bond O16-H···O12 2.18 Å | 0.00 |
| 2 | O1-C2-C3-C4 -115°; C4-C5-C6-O7 68°; C5-C6-O7-C8 177°; C6-O7-C8-C9 174°; O12-C13-B14-O15 177°; hydrogen bond O16-H···O12 2.17 Å; hydrogen bond N24-H···O1 2.18 Å | 2.62 |
| 3 | O1-C2-C3-C4 -108°; C4-C5-C6-O7 62°; C5-C6-O7-C8 -133°; C6-O7-C8-C9 179°; O12-C13-B14-O15 177°; C2 on C3 equatorial; C6 on C5 axial; hydrogen bond O16-H···O12 2.17 Å | 3.23 |
| 4 | O1-C2-C3-C4 15°; C4-C5-C6-O7 177°; C5-C6-O7-C8 166°; C6-O7-C8-C9 173°; O12-C13-B14-O15 180°; C2 on C3 axial; C6 on C5 equatorial; hydrogen bond O16-H···O12 2.17 Å | 3.89 |
| 5 | O1-C2-C3-C4 14°; C4-C5-C6-O7 172°; C5-C6-O7-C8 143°; C6-O7-C8-C9 70°; O12-C13-B14-O15 -3°; C2 on C3 equatorial; C6 on C5 axial; hydrogen bond O15-H···O12 2.16 Å | 5.83 |

## CS[C@H]1CN[C@H]2[C@@H]3CN(C(=O)[C@H]4CCCSC4)[C@@H]3[C@@H]21

| conformer | shape | ΔE (kcal/mol) |
| --- | --- | --- |
| 1 | C1-S2-C3-C4 178°; C8-N9-C10-O11 152°; N9-C10-C12-C13 175°; C10 on C12 axial | 0.00 |
| 2 | C1-S2-C3-C4 175°; C8-N9-C10-O11 -150°; N9-C10-C12-C13 42°; C10 on C12 axial | 0.87 |
| 3 | C1-S2-C3-C4 71°; C8-N9-C10-O11 -12°; N9-C10-C12-C13 -84°; C10 on C12 equatorial | 1.25 |
| 4 | C1-S2-C3-C4 177°; C8-N9-C10-O11 -10°; N9-C10-C12-C13 143° | 1.33 |
| 5 | C1-S2-C3-C4 69°; C8-N9-C10-O11 16°; N9-C10-C12-C13 145° | 1.78 |